# Calculated bonds broken and formed (isolated molecules, 298.15 K, bond dissociation enthalpies in kcal/mol, from a machine-learned potential, ±0.5 kcal/mol)

C=CCNC(=O)C(N)C#N + methane (C) -> propene (C=CC) + CNC(=O)C(N)C#N
Broken: C-C in C=CCNC(=O)C(N)C#N 93.7, C-H in methane (C) 104.7
Formed: C-C in propene (C=CC) 101.1, C-H in CNC(=O)C(N)C#N 93.9
ΔH = 198.4 - 195.0 = 3.4 kcal/mol